Distorted molecules, calculated positions (Å) and forces (eV/Å, ±0.009). Atoms in the order of the SMILES, hydrogens last

C[S@@](=O)CO/C=C/c1ccc(Cl)cc1

Energy above the relaxed shape: 4.965 eV

atom x y z Fx Fy Fz
C1 3.517 1.536 -1.230 -1.037 -1.254 5.535
S2 3.704 -0.238 -0.728 0.784 1.067 1.342
O3 3.221 -0.299 0.694 -0.017 -0.040 -1.047
C4 2.548 -0.865 -1.892 -1.118 -2.541 -0.020
O5 1.307 -0.300 -2.127 -1.648 -0.118 2.798
C6 0.482 -0.514 -0.939 5.727 -3.391 0.109
C7 -0.637 0.029 -0.822 -8.100 4.846 -0.819
C8 -1.713 0.013 0.361 10.999 -2.154 -2.257
C9 -2.911 0.227 0.131 -11.984 2.683 -3.711
C10 -3.951 0.151 1.165 10.047 -2.063 2.742
C11 -3.318 -0.228 2.463 -4.174 0.772 -0.919
Cl12 -4.573 -0.441 3.882 1.734 0.284 -1.658
C13 -1.955 -0.474 2.700 -6.623 4.145 -10.121
C14 -1.239 -0.412 1.556 4.491 -0.133 3.451
H15 2.423 1.653 -1.046 0.970 0.604 -0.188
H16 4.186 2.045 -0.450 -1.223 -0.439 -1.305
H17 3.802 1.677 -2.175 1.085 0.652 -3.644
H18 2.446 -1.987 -1.716 0.216 1.223 0.118
H19 3.052 -0.770 -2.798 1.212 0.159 -1.672
H20 0.898 -1.227 -0.114 -0.366 1.458 -1.827
H21 -1.064 0.707 -1.729 1.262 -1.601 2.078
H22 -3.281 0.521 -1.020 0.991 -0.779 3.233
H23 -4.883 0.354 1.033 -5.485 1.035 -0.618
H24 -1.739 -0.853 3.479 3.546 -4.423 10.185
H25 -0.142 -0.537 1.884 -1.291 0.008 -1.786

Clc1ccc(C2=C[C@@H](Cl)C2)cc1

Energy above the relaxed shape: 0.351 eV

atom x y z Fx Fy Fz
Cl1 1.097 -1.763 -4.393 0.289 -0.136 -0.493
C2 0.787 -1.117 -2.855 -1.538 0.270 1.653
C3 1.788 -0.605 -2.030 1.364 -0.866 -1.660
C4 1.507 -0.136 -0.774 0.427 0.710 0.585
C5 0.192 -0.105 -0.311 0.326 -0.012 0.060
C6 -0.117 0.431 0.992 -0.868 -0.268 0.288
C7 0.547 0.960 2.023 3.118 1.002 0.014
C8 -0.621 1.076 2.898 -0.039 -0.566 2.061
Cl9 -1.088 2.699 3.490 0.086 -0.021 -0.119
C10 -1.436 0.517 1.759 -1.433 -0.228 -1.490
C11 -0.818 -0.614 -1.132 -2.170 0.241 1.652
C12 -0.554 -1.139 -2.358 0.908 -0.445 -2.261
H13 2.832 -0.661 -2.412 -0.899 0.235 0.439
H14 2.344 0.274 -0.181 -0.690 -0.318 -0.189
H15 1.631 1.231 2.197 -1.414 -0.351 -0.215
H16 -0.573 0.429 3.807 -0.158 0.540 -0.672
H17 -1.960 -0.439 1.937 0.190 0.413 0.014
H18 -2.139 1.255 1.322 0.282 -0.459 0.337
H19 -1.898 -0.609 -0.740 1.775 0.018 -0.663
H20 -1.335 -1.529 -3.035 0.444 0.241 0.658

COc1ccc(/C(Cc2cccs2)=N\O)cc1

Energy above the relaxed shape: 1.417 eV

atom x y z Fx Fy Fz
C1 -0.672 -3.746 2.742 0.064 0.111 0.017
O2 -1.384 -3.235 1.631 -0.385 0.228 -0.589
C3 -1.137 -1.947 1.282 3.075 -0.327 3.891
C4 -0.242 -1.109 1.944 0.483 -0.161 0.674
C5 -0.073 0.201 1.507 0.050 0.061 0.016
C6 -0.772 0.691 0.407 0.303 0.956 -0.121
C7 -0.568 2.064 -0.098 0.087 0.082 0.100
C8 -0.341 2.267 -1.575 -0.001 -0.031 0.016
C9 0.923 1.608 -2.039 0.031 -0.013 -0.003
C10 1.064 0.535 -2.874 0.005 0.013 0.012
C11 2.422 0.155 -3.069 -0.037 -0.007 -0.005
C12 3.285 0.945 -2.370 0.003 0.006 0.009
S13 2.458 2.149 -1.475 -0.017 -0.003 -0.004
N14 -0.526 3.143 0.596 -0.021 0.017 -0.035
O15 -0.733 2.918 1.965 -0.001 0.029 0.016
C16 -1.652 -0.171 -0.256 1.554 5.197 -0.791
C17 -1.706 -1.337 0.279 -7.452 -7.940 -4.990
H18 -1.005 -4.771 2.864 -0.015 0.009 -0.026
H19 0.404 -3.731 2.562 -0.027 -0.005 0.000
H20 -0.895 -3.179 3.647 -0.001 -0.012 -0.008
H21 0.323 -1.456 2.794 0.105 0.078 0.084
H22 0.615 0.847 2.030 -0.012 -0.010 -0.016
H23 -0.322 3.338 -1.768 -0.005 0.010 -0.003
H24 -1.169 1.840 -2.143 -0.007 0.007 -0.012
H25 0.220 0.034 -3.326 0.005 0.003 -0.006
H26 2.738 -0.665 -3.696 0.003 -0.003 -0.002
H27 4.359 0.888 -2.334 0.012 -0.002 0.000
H28 -0.729 3.814 2.310 0.003 -0.025 -0.011
H29 -2.209 0.179 -1.114 -0.071 -0.367 0.110
H30 -2.535 -2.132 -0.322 2.266 2.096 1.681